Geometry of COCc1nccc(OC(C)=O)n1, C8H10N2O3 (calculated, gas phase, Å, at the energy minimum)

23
COCc1nccc(OC(C)=O)n1
O 0.6726 0.5769 1.5962
C 1.7648 1.2490 2.0801
C -0.4427 -0.2427 -1.5917
C 1.9299 0.9550 3.5369
H -1.7150 -1.3242 -2.8969
H 2.8382 1.4240 3.8962
C -1.9294 -2.7673 -0.8016
H -1.9189 -2.0010 -0.0250
N -0.6110 0.8998 -2.2566
H -1.9033 -3.7475 -0.3355
H -0.4205 2.9459 -2.1289
O -0.7906 -2.6751 -1.6323
H 1.9653 -0.1203 3.6935
N 0.0026 -0.3689 -0.3402
H 0.4397 2.9126 0.2290
H 1.0684 1.3399 4.0795
H 0.0062 -1.6140 -3.1377
O 2.4640 1.9518 1.4103
C -0.7656 -1.4952 -2.3771
H -2.8463 -2.6732 -1.3920
C 0.1804 2.0081 -0.2939
C 0.3014 0.7529 0.2832
C -0.2902 2.0136 -1.5956

Rotational constants (GHz): 1.423, 0.476, 0.380